Computed proton affinities (isolated molecules, 298.15 K, machine-learned potential, ±2 kJ/mol)

**Cc1cnc(O)nc1**

ion formed	atom	proton affinity (kJ/mol)
Cc1cnc(O)[nH+]c1	N	912
Cc1cnc([OH2+])nc1	O	745

**Cc1cnc(S(C)(=O)=O)nc1**

ion formed	atom	proton affinity (kJ/mol)
Cc1cnc(S(C)(=O)=O)[nH+]c1	N	892
Cc1cnc(S(C)(=O)=[OH+])nc1	O	849

**Cc1cncnc1**

ion formed	atom	proton affinity (kJ/mol)
Cc1cnc[nH+]c1	N	902

**Cc1ncc(Br)cn1**

ion formed	atom	proton affinity (kJ/mol)
Cc1ncc(Br)c[nH+]1	N	891

**Cc1ncc(C(C)(C)C)cn1**

ion formed	atom	proton affinity (kJ/mol)
Cc1ncc(C(C)(C)C)c[nH+]1	N	938

**Cc1ncc(C(N)=O)cn1**

ion formed	atom	proton affinity (kJ/mol)
Cc1ncc(C(N)=O)c[nH+]1	N	903
Cc1ncc(C(N)=[OH+])cn1	O	856